# Calculated conformers (isolated molecules, atoms numbered as in the SMILES, hydrogens last, ±0.004 eV)

## OC/C=C/C=N\CCO

conformer: shape | ΔE (eV)
1: H10-O1-C2-C3 -179°; O1-C2-C3-C4 1°; C3-C4-C5-N6 -179°; C5-N6-C7-C8 -170°; N6-C7-C8-O9 -56°; hydrogen bond O9-H···N6 2.26 Å | 0.000
2: H10-O1-C2-C3 67°; O1-C2-C3-C4 5°; C3-C4-C5-N6 -179°; C5-N6-C7-C8 178°; N6-C7-C8-O9 57°; hydrogen bond O9-H···N6 2.29 Å | 0.000
3: H10-O1-C2-C3 59°; O1-C2-C3-C4 -125°; C3-C4-C5-N6 178°; C5-N6-C7-C8 -171°; N6-C7-C8-O9 -57°; hydrogen bond O9-H···N6 2.29 Å | 0.014
4: H10-O1-C2-C3 -170°; O1-C2-C3-C4 -130°; C3-C4-C5-N6 179°; C5-N6-C7-C8 -169°; N6-C7-C8-O9 -56°; hydrogen bond O9-H···N6 2.26 Å | 0.052
5: H10-O1-C2-C3 -73°; O1-C2-C3-C4 -121°; C3-C4-C5-N6 180°; C5-N6-C7-C8 173°; N6-C7-C8-O9 57°; hydrogen bond O9-H···N6 2.29 Å | 0.067

## OC/C=C\C=N/CCO

1: H10-O1-C2-C3 -85°; O1-C2-C3-C4 109°; C3-C4-C5-N6 -90°; C5-N6-C7-C8 127°; N6-C7-C8-O9 -60°; hydrogen bond O1-H···O9 1.95 Å | 0.000
2: H10-O1-C2-C3 -176°; O1-C2-C3-C4 -144°; C3-C4-C5-N6 -178°; C5-N6-C7-C8 -170°; N6-C7-C8-O9 -56°; hydrogen bond O9-H···N6 2.27 Å | 0.033
3: H10-O1-C2-C3 67°; O1-C2-C3-C4 133°; C3-C4-C5-N6 177°; C5-N6-C7-C8 173°; N6-C7-C8-O9 56°; hydrogen bond O9-H···N6 2.27 Å | 0.056
4: H10-O1-C2-C3 55°; O1-C2-C3-C4 57°; C3-C4-C5-N6 178°; C5-N6-C7-C8 -172°; N6-C7-C8-O9 -56°; hydrogen bond O9-H···N6 2.27 Å | 0.059

## OC/C=C\C=N\CCO

1: H10-O1-C2-C3 67°; O1-C2-C3-C4 -72°; C3-C4-C5-N6 29°; C5-N6-C7-C8 112°; N6-C7-C8-O9 -69°; hydrogen bond O1-H···N6 1.95 Å | 0.000
2: H10-O1-C2-C3 -65°; O1-C2-C3-C4 66°; C3-C4-C5-N6 -18°; C5-N6-C7-C8 142°; N6-C7-C8-O9 67°; hydrogen bond O1-H···N6 1.91 Å | 0.000
3: H10-O1-C2-C3 58°; O1-C2-C3-C4 -125°; C3-C4-C5-N6 -179°; C5-N6-C7-C8 -132°; N6-C7-C8-O9 -58° | 0.025
4: H10-O1-C2-C3 69°; O1-C2-C3-C4 -68°; C3-C4-C5-N6 21°; C5-N6-C7-C8 -124°; N6-C7-C8-O9 -177°; hydrogen bond O1-H···N6 1.94 Å | 0.044
5: H10-O1-C2-C3 -56°; O1-C2-C3-C4 -40°; C3-C4-C5-N6 180°; C5-N6-C7-C8 -131°; N6-C7-C8-O9 -58°; hydrogen bond O9-H···N6 2.29 Å | 0.059

## C=C(/C=C\OC(F)(F)F)c1ccc(N)cc1

1: C1-C2-C3-C4 -31°; C3-C4-O5-C6 -163°; C4-O5-C6-F7 61°; C1-C2-C10-C11 -33°; C12-C13-N14-H23 158° | 0.000
2: C1-C2-C3-C4 32°; C3-C4-O5-C6 162°; C4-O5-C6-F7 -60°; C1-C2-C10-C11 33°; C12-C13-N14-H23 26° | 0.002
3: C1-C2-C3-C4 154°; C3-C4-O5-C6 155°; C4-O5-C6-F7 180°; C1-C2-C10-C11 135°; C12-C13-N14-H23 156° | 0.004
4: C1-C2-C3-C4 155°; C3-C4-O5-C6 155°; C4-O5-C6-F7 61°; C1-C2-C10-C11 135°; C12-C13-N14-H23 -25° | 0.010
5: C1-C2-C3-C4 154°; C3-C4-O5-C6 -169°; C4-O5-C6-F7 -179°; C1-C2-C10-C11 -44°; C12-C13-N14-H23 -26° | 0.019

## CC(=O)CC(=O)[C@H](O)c1ccc(C#N)cc1

1: C1-C2-C4-C5 -134°; C2-C4-C5-O6 92°; C4-C5-C7-O8 23°; C5-C7-O8-H23 48°; C5-C7-C9-C10 -66°; hydrogen bond O8-H···O3 1.89 Å | 0.000
2: C1-C2-C4-C5 98°; C2-C4-C5-O6 -103°; C4-C5-C7-O8 -177°; C5-C7-O8-H23 3°; C5-C7-C9-C10 -93°; hydrogen bond O8-H···O6 1.97 Å | 0.007
3: C1-C2-C4-C5 164°; C2-C4-C5-O6 -118°; C4-C5-C7-O8 171°; C5-C7-O8-H23 11°; C5-C7-C9-C10 -97°; hydrogen bond O8-H···O6 1.98 Å | 0.014
4: C1-C2-C4-C5 -168°; C2-C4-C5-O6 -128°; C4-C5-C7-O8 167°; C5-C7-O8-H23 13°; C5-C7-C9-C10 -99°; hydrogen bond O8-H···O6 1.98 Å | 0.016
5: C1-C2-C4-C5 178°; C2-C4-C5-O6 -122°; C4-C5-C7-O8 169°; C5-C7-O8-H23 13°; C5-C7-C9-C10 -97°; hydrogen bond O8-H···O6 1.98 Å | 0.017

## C[S@](=O)C1=C[C@H](Oc2ccccc2)C1

1: C1-S2-C4-C5 120°; C5-C6-O7-C8 -175°; C6-O7-C8-C9 2° | 0.000
2: C1-S2-C4-C5 122°; C5-C6-O7-C8 77°; C6-O7-C8-C9 -180° | 0.010
3: C1-S2-C4-C5 -18°; C5-C6-O7-C8 -174°; C6-O7-C8-C9 3° | 0.063
4: C1-S2-C4-C5 -17°; C5-C6-O7-C8 77°; C6-O7-C8-C9 0° | 0.077